## Computed electron affinities of radicals (gas phase, 298.15 K, ±0.5 kcal/mol)

radical: anion; electron affinity (kcal/mol)
O=C[C]1CCN(Br)C1: O=C[C-]1CCN(Br)C1; 48.2